Reaction enthalpies from bond strengths (computed, gas phase, 298.15 K, bond dissociation enthalpies in kJ/mol, ±2 kJ/mol):

O=Cc1ccc2cc(F)oc2c1 + OO (hydrogen peroxide) -> O (water) + O=C(O)c1ccc2cc(F)oc2c1: ΔH -364.0 kJ/mol
  broken: H-C in O=Cc1ccc2cc(F)oc2c1 381.2, O-O in OO (hydrogen peroxide) 209.5
  formed: H-O in O (water) 496.4, C-O in O=C(O)c1ccc2cc(F)oc2c1 458.3

O=[N+]([O-])c1ccc2cc(Br)oc2c1 + Cl (hydrogen chloride) -> O=[N+]([O-])c1ccc2cc(Br)oc2c1Cl + [H][H] (hydrogen): ΔH 100.0 kJ/mol
  broken: C-H in O=[N+]([O-])c1ccc2cc(Br)oc2c1 494.9, Cl-H in Cl (hydrogen chloride) 431.1
  formed: C-Cl in O=[N+]([O-])c1ccc2cc(Br)oc2c1Cl 390.6, H-H in [H][H] (hydrogen) 435.4